Interaction energies (computed, gas phase, molecules kept rigid in the shapes that they have in contact, zero with the same shapes far apart, machine-learned potential, ±0.4 kJ/mol)

CN(C=O)CF and methyl formate (COC=O), C···C

distance (Å): interaction energy (kJ/mol)
- 3.04: -8.0
- 3.24: -16.8
- 3.44: -18.7
- 3.64: -17.7
- 3.84: -15.5
- 4.14: -12.1
- 4.44: -9.2
- 4.94: -5.9
- 5.44: -3.9
- 6.44: -1.9
- 7.44: -1.1
- 9.44: -0.5

CS[C@@H](O)S and thiophene (c1ccsc1), S···S

- 3.76: -13.1
- 3.96: -22.4
- 4.16: -24.6
- 4.36: -23.3
- 4.56: -20.6
- 4.86: -16.0
- 5.16: -12.0
- 5.66: -7.3
- 6.16: -4.6
- 7.16: -1.8
- 8.16: -0.8
- 10.16: -0.2

O=C=CCCF and furan (c1ccoc1), C···C

- 2.96: -9.3
- 3.16: -16.9
- 3.36: -18.6
- 3.56: -17.6
- 3.76: -15.6
- 4.06: -12.2
- 4.36: -9.3
- 4.86: -5.9
- 5.36: -3.7
- 6.36: -1.7
- 7.36: -0.9
- 9.36: -0.3

C=C/C(C)=N/O and ethane (CC), C···C

- 3.30: -3.6
- 3.50: -8.1
- 3.70: -9.1
- 3.90: -8.5
- 4.10: -7.3
- 4.40: -5.5
- 4.70: -3.9
- 5.20: -2.2
- 5.70: -1.3
- 6.70: -0.5
- 7.70: -0.2
- 9.70: -0.1

C#C[C@@H](O)Cl and phenol (Oc1ccccc1), Cl···H

- 2.11: -20.9
- 2.31: -36.5
- 2.51: -40.2
- 2.71: -38.0
- 2.91: -33.3
- 3.21: -25.4
- 3.51: -18.5
- 4.01: -10.5
- 4.51: -6.0
- 5.51: -2.2
- 6.51: -0.9
- 8.51: -0.3

C=NC[C@@H]1CO1 and pyrrole (c1cc[nH]c1), N···H

- 1.65: -18.0
- 1.85: -34.4
- 2.05: -38.1
- 2.25: -36.0
- 2.45: -31.8
- 2.75: -24.8
- 3.05: -18.8
- 3.55: -11.5
- 4.05: -7.0
- 5.05: -2.8
- 6.05: -1.2
- 8.05: -0.3